# Bond dissociation enthalpies of NC(=O)C1CCC(=O)C(C(F)(F)F)C1 (calculated, isolated molecules, 298.15 K, ±2 kJ/mol)

bond,radicals formed,bond dissociation enthalpy (kJ/mol)
C-N,[NH2] + O=[C]C1CCC(=O)C(C(F)(F)F)C1,415
C-C,N[C]=O + O=C1CC[CH]CC1C(F)(F)F,360
C-C,NC(=O)C1C[CH]C(=O)CC1 + F[C](F)F,379
C-F,NC(=O)C1CCC(=O)C([C](F)F)C1 + [F],530
N-H,[NH]C(=O)C1CCC(=O)C(C(F)(F)F)C1 + [H],470
C-H,NC(=O)[C]1CCC(=O)C(C(F)(F)F)C1 + [H],392
C-H,NC(=O)C1[CH]CC(=O)C(C(F)(F)F)C1 + [H],412
C-H,NC(=O)C1C[CH]C(=O)C(C(F)(F)F)C1 + [H],390
C-H,NC(=O)C1CCC(=O)[C](C(F)(F)F)C1 + [H],392
C-H,NC(=O)C1[CH]C(C(F)(F)F)C(=O)CC1 + [H],415